Effects of one substituent, computed (gas phase, 298.15 K, ±2 kJ/mol)

Bond dissociation enthalpy:

substituent      molecule             product                         bond dissociation enthalpy (kJ/mol)
2-hydroxyethyl   C#CCCCCCCO           C#CC[CH2] + [CH2]CCCO           376.1
H                C#CCCCC              C#CC[CH2] + [CH2]C              375.0
trifluoromethyl  C#CCCCCC(F)(F)F      C#CC[CH2] + [CH2]CC(F)(F)F      380.8
cyclopropyl      C#CCCCCC1CC1         C#CC[CH2] + [CH2]CC1CC1         376.9
fluoromethyl     C#CCCCCCF            C#CC[CH2] + [CH2]CCF            377.7
nitro            C#CCCCC[N+](=O)[O-]  C#CC[CH2] + [CH2]C[N+](=O)[O-]  386.4
2-oxopropyl      C#CCCCCCC(C)=O       C#CC[CH2] + [CH2]CCC(C)=O       378.2
methoxycarbonyl  C#CCCCCC(=O)OC       C#CC[CH2] + [CH2]CC(=O)OC       379.4

Hydrogenation of the C#C bond to C=C with [H][H]:

substituent      molecule              product               reaction enthalpy (kJ/mol)
acetoxy          CC(=O)OCC#CCOC(C)=O   CC(=O)OCC=CCOC(C)=O   -184.6
ethyl            CCCC#CCOC(C)=O        CCCC=CCOC(C)=O        -172.0
trifluoromethyl  CC(=O)OCC#CCC(F)(F)F  CC(=O)OCC=CCC(F)(F)F  -181.9
chloro           CC(=O)OCC#CCCl        CC(=O)OCC=CCCl        -185.5
methoxycarbonyl  COC(=O)CC#CCOC(C)=O   COC(=O)CC=CCOC(C)=O   -182.0
carboxy          CC(=O)OCC#CCC(=O)O    CC(=O)OCC=CCC(=O)O    -180.0
amino            CC(=O)OCC#CCN         CC(=O)OCC=CCN         -176.2
hydroxymethyl    CC(=O)OCC#CCCO        CC(=O)OCC=CCCO        -171.2

Proton affinity:

substituent  molecule          product                proton affinity (kJ/mol)
chloro       OC(CCl)CBr        [OH2+]C(CCl)CBr        776.8
ethyl        CCCC(O)CBr        CCCC([OH2+])CBr        798.2
H            CC(O)CBr          CC([OH2+])CBr          784.7
cyclopropyl  OC(CBr)CC1CC1     [OH2+]C(CBr)CC1CC1     819.3
mercapto     OC(CS)CBr         [OH2+]C(CS)CBr         798.2
ethynyl      C#CCC(O)CBr       C#CCC([OH2+])CBr       796.6
bromo        OC(CBr)CBr        [OH2+]C(CBr)CBr        780.3
tert-butyl   CC(C)(C)CC(O)CBr  CC(C)(C)CC([OH2+])CBr  811.8